Isomers (calculated, gas phase, 298.15 K, from a machine-learned potential, ±0.03 eV)

C7H8N2:

isomer,relative enthalpy (eV)
N#CCC1C=CNC=C1,0.605
N#CC[C@H]1CC[C@@H]1C#N,0.710
CC#C[C@H]1N[C@@H]1CC#N,2.504
CC#CN1C[C@H]1CC#N,2.949
N#C[C@H]1CC[C@H](C#N)C1,0.000
C#CCN1C=CNC=C1,2.960
c1cc(N2CC2)ccn1,1.023
N#C[C@@H]1C=C[C@H](N)C=C1,0.880
CC#CN1C=CNC=C1,2.883
N#C[C@H]1CCC[C@@H]1C#N,0.039
N#CCN1C=CC=CC1,1.137
c1cc([C@H]2CN2)ccn1,0.870

C9H12F3N3O2S:

isomer,relative enthalpy (eV)
C[C@](CS)(C/C=N/O)c1c[nH]nc1OC(F)(F)F,0.000
C[C@H]1CCC[C@@H](Sc2nnon2)[C@H]1OC(F)(F)F,0.187